Electron affinities of radicals (calculated, gas phase, 298.15 K, ±3 kJ/mol)

radical	anion	electron affinity (kJ/mol)
O=C[C]1CCCCCC(OC(F)(F)F)C1	O=C[C-]1CCCCCC(OC(F)(F)F)C1	198
O=CC1CCCC[C]1C(=O)Cc1cc(C(F)F)cc2nccnc12	O=CC1CCCC[C-]1C(=O)Cc1cc(C(F)F)cc2nccnc12	218
O=C[C]1CCCCC1C(=O)Cc1cc(C(F)F)cc2nccnc12	O=C[C-]1CCCCC1C(=O)Cc1cc(C(F)F)cc2nccnc12	225
O=CC1CCCCC1C(=O)[CH]c1cc(C(F)F)cc2nccnc12	O=CC1CCCCC1C(=O)[CH-]c1cc(C(F)F)cc2nccnc12	250
O=CC1CCCC(S[C](C(=O)Nc2cnccn2)n2ccnc2)S1	O=CC1CCCC(S[C-](C(=O)Nc2cnccn2)n2ccnc2)S1	294
O=CC1CCCC(SC(C(=O)[N]c2cnccn2)n2ccnc2)S1	O=CC1CCCC(SC(C(=O)[N-]c2cnccn2)n2ccnc2)S1	365